Isomers, calculated (isolated molecules, 298.15 K)

C4H2N4O2 (±0.8 kJ/mol)

| isomer | relative enthalpy (kJ/mol) |
| --- | --- |
| O/N=C\C#Cc1nnno1 | 0.0 |
| O/N=C/C#Cc1nnno1 | 0.2 |

C5H8NPS (±1.5 kJ/mol)

| isomer | relative enthalpy (kJ/mol) |
| --- | --- |
| N[P@@H]Cc1cccs1 | 0.0 |
| CP(C)c1cncs1 | 2.2 |
| CP(C)c1cnsc1 | 16.4 |
| CP(C)CC(=S)C#N | 79.9 |

C10H18N4O2S (±1.1 kJ/mol)

| isomer | relative enthalpy (kJ/mol) |
| --- | --- |
| C=CN1[C@@H](/C=N/O)N[C@@H]2S[C@@H](N(C)C)OC[C@@H]21 | 0.0 |
| C=CN1[C@@H](/C=N\O)N[C@@H]2S[C@@H](N(C)C)OC[C@@H]21 | 9.1 |
| C=CN1[C@@H](/C=N\O)N[C@@H]2S[C@H](N(C)C)OC[C@@H]21 | 14.3 |
| C=CN1[C@@H](/C=N/O)N[C@H]2S[C@H](N(C)C)OC[C@@H]21 | 25.5 |

C10H13BF3N3O7 (±1.4 kJ/mol)

| isomer | relative enthalpy (kJ/mol) |
| --- | --- |
| CC(=O)NC(=O)[C@@]12C[C@@H](B(O)O)[C@]1(OC(F)(F)F)N(C(=O)O)CN2 | 0.0 |
| CC(=O)NC(=O)[C@@]12C[C@H](B(O)O)[C@]1(OC(F)(F)F)N(C(=O)O)CN2 | 16.0 |

C10H9F3O (±3 kJ/mol)

| isomer | relative enthalpy (kJ/mol) |
| --- | --- |
| Cc1cccc(C(=O)CC(F)(F)F)c1 | 0.0 |
| OC/C=C/c1cccc(C(F)(F)F)c1 | 74.2 |
| FC(F)(F)[C@@H]1C[C@H]1Oc1ccccc1 | 124.7 |

C9H14O (±0.8 kJ/mol)

| isomer | relative enthalpy (kJ/mol) |
| --- | --- |
| C=C(C=O)/C=C/C(C)(C)C | 0.0 |
| C=C(C=O)/C=C\C(C)(C)C | 26.9 |

C11H13N3O (±1 kJ/mol)

| isomer | relative enthalpy (kJ/mol) |
| --- | --- |
| C=C[C@@H](N/C=C\C(N)=O)c1ccncc1 | 0.0 |
| C=C[C@@H](N/C=C/C(N)=O)c1ccncc1 | 12.6 |

C7H14NO3PS (±1 kJ/mol)

| isomer | relative enthalpy (kJ/mol) |
| --- | --- |
| CC(=O)C[P@@](C)[C@@]1(O)NCO[C@@H]1S | 0.0 |
| CC(=O)C[P@@](C)[C@]1(O)NCO[C@@H]1S | 1.3 |
| CC(=O)C[P@@](C)[C@@]1(O)NCO[C@H]1S | 1.8 |
| CC(=O)C[P@@](C)[C@]1(O)NCO[C@H]1S | 2.9 |